**Electron affinities of radicals (calculated, gas phase, 298.15 K, ±0.6 kcal/mol)**

radical: anion, electron affinity (kcal/mol)
[CH2]C(=O)Oc1cccc(N)c1N(C)C: [CH2-]C(=O)Oc1cccc(N)c1N(C)C, 50.9
CC(=O)Oc1cccc([NH])c1N(C)C: CC(=O)Oc1cccc([NH-])c1N(C)C, 43.7